Acidities of Cc1nc2[nH]nnc2c(CCO)c1F (calculated, isolated molecules, 298.15 K, ±0.6 kcal/mol):

ion formed: atom | deprotonation enthalpy (kcal/mol)
- Cc1nc2[n-]nnc2c(CCO)c1F: N | 325.3
- Cc1nc2[nH]nnc2c(CC[O-])c1F: O | 368.0